Relaxed molecules: calculated positions (Å); atoms in no particular order

| atom | x (Å) | y (Å) | z (Å) |
| --- | --- | --- | --- |
| H1 | 0.881 | -1.585 | -3.397 |
| H2 | 2.272 | -2.102 | -0.042 |
| H3 | -1.418 | -0.318 | 2.032 |
| H4 | -1.222 | -1.430 | -2.390 |
| H5 | -0.294 | 1.252 | 3.629 |
| C6 | 0.542 | 2.737 | 0.696 |
| H7 | 0.670 | -2.431 | 0.650 |
| C8 | -1.497 | -0.138 | -0.662 |
| H9 | -2.583 | -1.875 | -0.584 |
| C10 | 0.638 | -1.558 | -1.299 |
| C11 | 1.343 | -1.697 | -2.426 |
| C12 | -0.810 | -1.238 | -1.406 |
| C13 | -0.097 | 1.868 | -0.180 |
| F14 | 1.063 | 3.323 | 2.909 |
| H15 | -2.308 | 0.329 | -1.213 |
| C16 | -0.809 | 0.768 | 0.297 |
| C17 | -0.881 | 0.548 | 1.669 |
| H18 | -0.029 | 2.039 | -1.246 |
| H19 | 1.103 | 3.590 | 0.346 |
| C20 | 1.253 | -1.731 | 0.055 |
| N21 | -1.689 | -1.531 | -0.260 |
| H22 | 2.399 | -1.926 | -2.399 |
| H23 | 1.278 | -0.790 | 0.603 |
| C24 | 0.449 | 2.487 | 2.055 |
| C25 | -0.251 | 1.409 | 2.561 |

Bonds of each atom but hydrogen, with their lengths:
C6: C13 1.390, H19 1.079, C24 1.385
C8: C12 1.495, H15 1.086, C16 1.488, N21 1.463
C10: C11 1.337, C12 1.487, C20 1.497
C11: H1 1.081, C10 1.337, H22 1.081
C12: H4 1.084, C8 1.495, C10 1.487, N21 1.474
C13: C6 1.390, C16 1.394, H18 1.082
F14: C24 1.344
C16: C8 1.488, C13 1.394, C17 1.391
C17: H3 1.082, C16 1.391, C25 1.391
C20: H2 1.089, H7 1.088, C10 1.497, H23 1.089
N21: C8 1.463, H9 1.011, C12 1.474
C24: C6 1.385, F14 1.344, C25 1.381
C25: H5 1.080, C17 1.391, C24 1.381

Double bond: C10=C11
Aromatic bonds: C6:C13, C6:C24, C13:C16, C16:C17, C17:C25, C24:C25

SMILES: C=C(C)[C@H]1N[C@H]1c1ccc(F)cc1

Atoms in the order of the SMILES: C11, C10, C20, C12, N21, C8, C16, C17, C25, C24, F14, C6, C13


| atom | x (Å) | y (Å) | z (Å) |
| --- | --- | --- | --- |
| H1 | 0.149 | 0.140 | -2.171 |
| C2 | 0.642 | 1.613 | -0.697 |
| F3 | 1.789 | 3.984 | 0.186 |
| H4 | -1.572 | -3.544 | -0.824 |
| C5 | 0.375 | -0.745 | -0.230 |
| H6 | 0.664 | -1.315 | 1.818 |
| H7 | 1.155 | 0.977 | 2.593 |
| H8 | -3.144 | -1.163 | -0.509 |
| C9 | 0.370 | 0.321 | -1.128 |
| H10 | 0.645 | 2.433 | -1.400 |
| C11 | 0.658 | -0.496 | 1.113 |
| F12 | -1.680 | -2.516 | 0.894 |
| C13 | 0.930 | 0.792 | 1.553 |
| C14 | 0.059 | -2.140 | -0.698 |
| C15 | -2.364 | -1.597 | -1.156 |
| C16 | 0.924 | 1.845 | 0.645 |
| O17 | -2.292 | -1.356 | -2.334 |
| F18 | 0.034 | 3.877 | 1.424 |
| H19 | 0.687 | -2.868 | -0.184 |
| F20 | 1.941 | 3.272 | 2.215 |
| C21 | -1.392 | -2.530 | -0.462 |
| H22 | 0.243 | -2.231 | -1.768 |
| C23 | 1.178 | 3.244 | 1.118 |

Bonds of each atom but hydrogen, with their lengths:
C2: C9 1.389, H10 1.080, C16 1.391
F3: C23 1.338
C5: C9 1.394, C11 1.395, C14 1.505
C9: H1 1.081, C2 1.389, C5 1.394
C11: C5 1.395, H6 1.081, C13 1.388
F12: C21 1.386
C13: H7 1.080, C11 1.388, C16 1.390
C14: C5 1.505, H19 1.090, C21 1.521, H22 1.090
C15: H8 1.102, O17 1.205, C21 1.516
C16: C2 1.391, C13 1.390, C23 1.498
O17: C15 1.205
F18: C23 1.343
F20: C23 1.337
C21: H4 1.092, F12 1.386, C14 1.521, C15 1.516
C23: F3 1.338, C16 1.498, F18 1.343, F20 1.337

Double bond: C15=O17
Aromatic bonds: C2:C9, C2:C16, C5:C9, C5:C11, C11:C13, C13:C16

SMILES: O=C[C@H](F)Cc1ccc(C(F)(F)F)cc1

Atoms in the order of the SMILES: O17, C15, C21, F12, C14, C5, C9, C2, C16, C23, F20, F18, F3, C13, C11


| atom | x (Å) | y (Å) | z (Å) |
| --- | --- | --- | --- |
| H1 | 1.330 | -1.793 | 1.590 |
| H2 | -2.100 | 1.804 | -0.815 |
| C3 | -1.038 | 0.405 | 0.417 |
| N4 | -0.344 | 1.244 | -1.727 |
| S5 | -0.529 | -1.427 | 2.982 |
| C6 | 0.753 | 0.494 | -1.626 |
| C7 | 0.113 | -0.378 | 0.514 |
| C8 | 1.025 | -0.326 | -0.538 |
| H9 | 1.447 | 0.551 | -2.455 |
| H10 | 1.933 | -0.913 | -0.509 |
| C11 | -1.216 | 1.188 | -0.711 |
| C12 | 0.396 | -1.241 | 1.666 |
| H13 | -1.770 | 0.393 | 1.212 |

Bonds of each atom but hydrogen, with their lengths:
C3: C7 1.395, C11 1.385, H13 1.081
N4: C6 1.333, C11 1.340
S5: C12 1.619
C6: N4 1.333, C8 1.389, H9 1.083
C7: C3 1.395, C8 1.393, C12 1.467
C8: C6 1.389, C7 1.393, H10 1.082
C11: H2 1.082, C3 1.385, N4 1.340
C12: H1 1.088, S5 1.619, C7 1.467

Double bond: S5=C12
Aromatic bonds: C3:C7, C3:C11, N4:C6, N4:C11, C6:C8, C7:C8

SMILES: S=Cc1ccncc1

Atoms in the order of the SMILES: S5, C12, C7, C3, C11, N4, C6, C8